Conformers (calculated, isolated molecules, atoms numbered as in the SMILES, hydrogens last, ±0.4 kJ/mol)

COC(=O)N1C[C@H]1[N+](=O)[O-]:

| conformer | shape | ΔE (kJ/mol) |
| --- | --- | --- |
| 1 | C1-O2-C3-O4 -5°; O2-C3-N5-C6 -139°; C6-C7-N8-O9 -143° | 0.0 |
| 2 | C1-O2-C3-O4 1°; O2-C3-N5-C6 49°; C6-C7-N8-O9 33° | 3.5 |
| 3 | C1-O2-C3-O4 2°; O2-C3-N5-C6 -64°; C6-C7-N8-O9 -143° | 4.3 |
| 4 | C1-O2-C3-O4 -177°; O2-C3-N5-C6 155°; C6-C7-N8-O9 -150° | 21.9 |
| 5 | C1-O2-C3-O4 175°; O2-C3-N5-C6 -151°; C6-C7-N8-O9 43° | 29.0 |

COC(=O)N1C[C@H]1c1ccc(OC)cc1:

| conformer | shape | ΔE (kJ/mol) |
| --- | --- | --- |
| 1 | C1-O2-C3-O4 -1°; O2-C3-N5-C6 139°; C6-C7-C8-C9 -128°; C10-C11-O12-C13 0° | 0.0 |
| 2 | C1-O2-C3-O4 -1°; O2-C3-N5-C6 140°; C6-C7-C8-C9 68°; C10-C11-O12-C13 1° | 0.3 |

COC(=O)N1C[C@H]1c1ccco1:

| conformer | shape | ΔE (kJ/mol) |
| --- | --- | --- |
| 1 | C1-O2-C3-O4 -1°; O2-C3-N5-C6 139°; C6-C7-C8-C9 72° | 0.0 |
| 2 | C1-O2-C3-O4 -1°; O2-C3-N5-C6 140°; C6-C7-C8-C9 13° | 4.3 |
| 3 | C1-O2-C3-O4 0°; O2-C3-N5-C6 -136°; C6-C7-C8-C9 -164° | 11.1 |
| 4 | C1-O2-C3-O4 0°; O2-C3-N5-C6 -139°; C6-C7-C8-C9 68° | 12.0 |

CO[C@H]1C[N@]1C(F)(F)F:

| conformer | shape | ΔE (kJ/mol) |
| --- | --- | --- |
| 1 | C1-O2-C3-C4 -148°; C4-N5-C6-F7 87° | 0.0 |
| 2 | C1-O2-C3-C4 91°; C4-N5-C6-F7 88° | 10.6 |